# Calculated vibrations of CC(C)(C)[C@H]1CC[C@@](/N=C\N2CSc3c(C=O)nnnc32)(NN)S1, C14H21N7OS2 (gas phase, harmonic)

Harmonic vibrations (cm^-1): 13, 32, 44, 56, 68, 89, 105, 120, 127, 141, 158, 169, 192, 200, 215, 230, 250, 251, 256, 276, 282, 295, 300, 309, 336, 345, 375, 390, 396, 425, 450, 463, 466, 494, 501, 516, 520, 570, 584, 595, 619, 690, 700, 720, 740, 764, 792, 803, 823, 844, 870, 890, 933, 943, 949, 950, 953, 961, 971, 976, 993, 1005, 1015, 1028, 1040, 1050, 1086, 1119, 1138, 1147, 1154, 1179, 1196, 1211, 1222, 1238, 1246, 1259, 1276, 1285, 1294, 1310, 1318, 1332, 1349, 1356, 1376, 1398, 1401, 1402, 1429, 1448, 1477, 1477, 1487, 1489, 1494, 1495, 1497, 1513, 1516, 1527, 1536, 1552, 1592, 1688, 1701, 1741, 3013, 3024, 3028, 3032, 3052, 3054, 3067, 3068, 3100, 3103, 3105, 3107, 3108, 3112, 3112, 3120, 3140, 3159, 3455, 3513, 3571
Zero-point energy: 9.833 eV
Entropy at 298.15 K (vibrations below 60 cm^-1 counted as 60): 673.0 J/(mol K)
Rotational constants (GHz): 0.443, 0.099, 0.098